Vibrations of CC/N=C\C=C\C(F)(F)F, C6H8F3N (computed, gas phase, harmonic)

Vibrational wavenumbers, cm⁻¹: 30, 41, 104, 115, 144, 228, 282, 295, 324, 406, 430, 530, 546, 604, 655, 685, 822, 846, 867, 888, 953, 998, 1043, 1112, 1126, 1175, 1182, 1195, 1291, 1297, 1321, 1340, 1367, 1408, 1424, 1498, 1508, 1540, 1672, 1714, 3031, 3043, 3093, 3101, 3124, 3134, 3190, 3215
Zero-point energy: 358.5 kJ/mol
Entropy at 298.15 K (vibrations below 60 cm^-1 counted as 60): 423.5 J/(mol K)
Rotational constants (GHz): 2.904, 0.533, 0.503